# Proton affinities (calculated, isolated molecules, 298.15 K, ±0.5 kcal/mol)

## O=CCCCCC1CC1

ion formed: atom | proton affinity (kcal/mol)
[OH+]=CCCCCC1CC1: O | 190.9

## O=CCCCCCc1ccccc1

[OH+]=CCCCCCc1ccccc1: O | 202.6